Calculated enthalpies of isomers (isolated molecules, 298.15 K)

**C14H20ClN5O3 (±4 kJ/mol)**

isomer: ΔH relative to the lowest isomer listed (kJ/mol)
CC(=O)c1c(N(C)[C@@H](Cl)CN)cc(NO)c2[nH]nc(CCO)c12: 120
O=C(NC1CCCCC1)[C@H]1CC[C@@H](C(=O)Nc2nnon2)[C@@H]1Cl: 37
COC[C@@](Cl)(NC(=O)NC1CCCCC1)Oc1cn[nH]c1C#N: 0

**C5H7N3O2 (±1.9 kJ/mol)**

ONc1ccc(NO)nc1: 258
NCc1ncoc1/C=N/O: 153
NC(=O)n1cccc1NO: 62
COC(=O)n1cc(N)cn1: 0

**C7H9BrO2 (±0.8 kJ/mol)**

CC(=O)CCC(=O)/C=C\Br: 11
CC(=O)CCC(=O)/C=C/Br: 0

**C9H18BClN3O4PSi (±1.3 kJ/mol)**

CP(C)[C@@H](Cl)[Si@@](CCC(N)=O)(CB(O)O)c1ncno1: 3
CP(C)[C@@H](Cl)[Si@](CCC(N)=O)(CB(O)O)c1ncno1: 0

**C7H11NO (±1.7 kJ/mol)**

O=CC/N=C/CC1CC1: 137
O=CC/C=N/CC1CC1: 134
C=CC/N=C/CC(C)=O: 82
C=CC/C=N/CC(C)=O: 82
C#CCCCCC(N)=O: 62
N#CCCCCCC=O: 0

**C6H13NOSi (±1.7 kJ/mol)**

CN(/C=C/[C@@H]1CO1)C[SiH3]: 147
C=C[C@@H]([SiH3])N/C=C\OC: 122
C=C[C@@H](CN)O/C=C/[SiH3]: 71
CC(=O)/C=C/N(C)C[SiH3]: 0